Computed reaction enthalpies from bond strengths (gas phase, 298.15 K, bond dissociation enthalpies in kJ/mol, machine-learned potential, ±2 kJ/mol)

CCC(=O)N(C)CN + C (methane) -> CC (ethane) + CC(=O)N(C)CN; broken C-C in CCC(=O)N(C)CN 362.7, C-H in C (methane) 438.0; formed C-C in CC (ethane) 376.5, C-H in CC(=O)N(C)CN 414.2; ΔH 800.7 - 790.7 = 10.0 kJ/mol

CCCC(=O)N(C)CS + Br (hydrogen bromide) -> CN(CS)C(=O)CBr + CC (ethane); broken C-C in CCCC(=O)N(C)CS 359.4, Br-H in Br (hydrogen bromide) 364.7; formed C-Br in CN(CS)C(=O)CBr 271.4, C-H in CC (ethane) 422.8; ΔH 724.1 - 694.2 = 29.9 kJ/mol

CCCN(C)C(=O)CC + Cl (hydrogen chloride) -> CCl (chloromethane) + CCCNC(=O)CC; broken C-N in CCCN(C)C(=O)CC 367.4, Cl-H in Cl (hydrogen chloride) 431.1; formed C-Cl in CCl (chloromethane) 349.7, N-H in CCCNC(=O)CC 445.4; ΔH 798.5 - 795.1 = 3.4 kJ/mol

CCCN(C)C(=O)CN + F (hydrogen fluoride) -> CN(CF)C(=O)CN + CC (ethane); broken C-C in CCCN(C)C(=O)CN 338.9, F-H in F (hydrogen fluoride) 570.3; formed C-F in CN(CF)C(=O)CN 453.6, C-H in CC (ethane) 422.8; ΔH 909.2 - 876.4 = 32.8 kJ/mol